**Calculated effects of one substituent (gas phase, 298.15 K, machine-learned potential, ±2 kJ/mol)**

Bond dissociation enthalpy:

substituent	molecule	product	bond dissociation enthalpy (kJ/mol)
chloro	O=[N+]([O-])c1cccc(Cl)c1	O=[N+]([O-])c1cc[c]c(Cl)c1 + [H]	482
benzyl	O=[N+]([O-])c1cccc(Cc2ccccc2)c1	O=[N+]([O-])c1cc[c]c(Cc2ccccc2)c1 + [H]	474
amino	Nc1cccc([N+](=O)[O-])c1	Nc1[c]ccc([N+](=O)[O-])c1 + [H]	476
aminomethyl	NCc1cccc([N+](=O)[O-])c1	NCc1[c]ccc([N+](=O)[O-])c1 + [H]	473
2-hydroxyethyl	O=[N+]([O-])c1cccc(CCO)c1	O=[N+]([O-])c1cc[c]c(CCO)c1 + [H]	475
chloromethyl	O=[N+]([O-])c1cccc(CCl)c1	O=[N+]([O-])c1cc[c]c(CCl)c1 + [H]	476
nitro	O=[N+]([O-])c1cccc([N+](=O)[O-])c1	O=[N+]([O-])c1[c]ccc([N+](=O)[O-])c1 + [H]	486
hydroxymethyl	O=[N+]([O-])c1cccc(CO)c1	O=[N+]([O-])c1cc[c]c(CO)c1 + [H]	475

substituent	molecule	product	bond dissociation enthalpy (kJ/mol)
fluoro	CC(=O)Nc1cccc(OCF)c1	CC(=O)Nc1cccc([O])c1 + [CH2]F	309
nitro	CC(=O)Nc1cccc(OC[N+](=O)[O-])c1	CC(=O)Nc1cccc([O])c1 + [CH2][N+](=O)[O-]	277
methoxycarbonyl	COC(=O)COc1cccc(NC(C)=O)c1	[CH2]C(=O)OC + CC(=O)Nc1cccc([O])c1	255
mercapto	CC(=O)Nc1cccc(OCS)c1	CC(=O)Nc1cccc([O])c1 + [CH2]S	257
trifluoromethyl	CC(=O)Nc1cccc(OCC(F)(F)F)c1	CC(=O)Nc1cccc([O])c1 + [CH2]C(F)(F)F	279
formyl	CC(=O)Nc1cccc(OCC=O)c1	CC(=O)Nc1cccc([O])c1 + [CH2]C=O	243
ethyl	CCCOc1cccc(NC(C)=O)c1	[CH2]CC + CC(=O)Nc1cccc([O])c1	286
hydroxymethyl	CC(=O)Nc1cccc(OCCO)c1	CC(=O)Nc1cccc([O])c1 + [CH2]CO	287

Proton affinity:

substituent	molecule	product	proton affinity (kJ/mol)
propargyl	C#CCCOC(=N)CC#CC	C#CCCOC(=[NH2+])CC#CC	957
methyl	CC#CCC(=N)OCC	CC#CCC(=[NH2+])OCC	955
H	CC#CCC(=N)OC	CC#CCC(=[NH2+])OC	944
isopropenyl	C=C(C)COC(=N)CC#CC	C=C(C)COC(=[NH2+])CC#CC	965
hydroxymethyl	CC#CCC(=N)OCCO	CC#CCC(=[NH2+])OCCO	969
phenyl	CC#CCC(=N)OCc1ccccc1	CC#CCC(=[NH2+])OCc1ccccc1	970
trifluoromethyl	CC#CCC(=N)OCC(F)(F)F	CC#CCC(=[NH2+])OCC(F)(F)F	910
2-hydroxyethyl	CC#CCC(=N)OCCCO	CC#CCC(=[NH2+])OCCCO	974